Calculated deprotonation enthalpies of CC(=O)Oc1cnc(C(C)(C)C)cn1 (gas phase, 298.15 K, ±0.6 kcal/mol)

ion formed                      atom  deprotonation enthalpy (kcal/mol)
[CH2-]C(=O)Oc1cnc(C(C)(C)C)cn1  C     355.9